Computed acidities (isolated molecules, 298.15 K, ±0.02 eV)

OC=CCCc1ccccc1:

| ion formed | atom | deprotonation enthalpy (eV) |
| --- | --- | --- |
| [O-]C=CCCc1ccccc1 | O | 15.285 |

OCC=CBr:

| ion formed | atom | deprotonation enthalpy (eV) |
| --- | --- | --- |
| [O-]CC=CBr | O | 15.837 |

OCC=CCCc1ccccc1:

| ion formed | atom | deprotonation enthalpy (eV) |
| --- | --- | --- |
| [O-]CC=CCCc1ccccc1 | O | 16.182 |

OCC=CCl:

| ion formed | atom | deprotonation enthalpy (eV) |
| --- | --- | --- |
| [O-]CC=CCl | O | 15.882 |

OCCC=CCC(F)(F)F:

| ion formed | atom | deprotonation enthalpy (eV) |
| --- | --- | --- |
| [O-]CCC=CCC(F)(F)F | O | 15.916 |

OCCC=CC[SiH3]:

| ion formed | atom | deprotonation enthalpy (eV) |
| --- | --- | --- |
| [O-]CCC=CC[SiH3] | O | 16.112 |

OCCC=CCc1ccccc1:

| ion formed | atom | deprotonation enthalpy (eV) |
| --- | --- | --- |
| [O-]CCC=CCc1ccccc1 | O | 15.959 |

OCCC=CF:

| ion formed | atom | deprotonation enthalpy (eV) |
| --- | --- | --- |
| [O-]CCC=CF | O | 16.094 |